## Computed isomers of C8H17NS (gas phase, 298.15 K, from a machine-learned potential, ±0.009 eV)

isomer: enthalpy above the lowest of these (eV)
CS[C@@H]1CCC[C@H](CN)C1: 0.000
CS[C@@H]1CCC[C@@H](CN)C1: 0.052